Conformers, calculated (isolated molecules, atoms numbered as in the SMILES, hydrogens last, from a machine-learned potential, ±0.004 eV)

O=S(=O)(N[C@@H]1CCCCO1)[C@@H]1CCCC[C@H]2CCCCO[C@H]2C1:

conformer: shape, ΔE (eV)
1: O1-S2-N4-C5 24°; S2-N4-C5-C6 -144°; O1-S2-C11-C12 -47°; N4 on C5 equatorial; hydrogen bond N4-H···O21 1.94 Å, 0.000
2: O1-S2-N4-C5 8°; S2-N4-C5-C6 -121°; O1-S2-C11-C12 72°; N4 on C5 axial, 0.013
3: O1-S2-N4-C5 15°; S2-N4-C5-C6 -131°; O1-S2-C11-C12 -46°; N4 on C5 axial, 0.043
4: O1-S2-N4-C5 167°; S2-N4-C5-C6 -179°; O1-S2-C11-C12 81°; N4 on C5 axial, 0.082
5: O1-S2-N4-C5 25°; S2-N4-C5-C6 -139°; O1-S2-C11-C12 -42°; hydrogen bond N4-H···O21 2.10 Å, 0.142

O=S(=O)(N[C@@H]1CCCCOC1)c1ccccc1:

1: O1-S2-N4-C5 -38°; S2-N4-C5-C6 -80°; O1-S2-C12-C13 5°, 0.000
2: O1-S2-N4-C5 -30°; S2-N4-C5-C6 -139°; O1-S2-C12-C13 -172°, 0.013
3: O1-S2-N4-C5 -176°; S2-N4-C5-C6 -128°; O1-S2-C12-C13 -151°, 0.038
4: O1-S2-N4-C5 -30°; S2-N4-C5-C6 -141°; O1-S2-C12-C13 -171°, 0.084
5: O1-S2-N4-C5 23°; S2-N4-C5-C6 60°; O1-S2-C12-C13 -172°, 0.115

O=S(=O)(N[C@@H]1CCCN1)[C@@H]1CC[C@@H]2CCNC[C@@H]2CC1:

1: O1-S2-N4-C5 11°; S2-N4-C5-C6 -83°; O1-S2-C10-C11 -52°; C12 on C13 axial; C19 on C18 equatorial, 0.000
2: O1-S2-N4-C5 59°; S2-N4-C5-C6 -68°; O1-S2-C10-C11 -38°; C12 on C13 axial; C19 on C18 equatorial, 0.133
3: O1-S2-N4-C5 -16°; S2-N4-C5-C6 -166°; O1-S2-C10-C11 -57°, 0.138
4: O1-S2-N4-C5 -21°; S2-N4-C5-C6 -176°; O1-S2-C10-C11 -61°; hydrogen bond N9-H···O1 2.27 Å, 0.180
5: O1-S2-N4-C5 138°; S2-N4-C5-C6 -73°; O1-S2-C10-C11 -63°, 0.221

O=S(=O)(N[C@@H]1CCCN1)[C@@H]1CC[C@@H]2CCNC[C@H]2CC1:

1: O1-S2-N4-C5 -15°; S2-N4-C5-C6 -168°; O1-S2-C10-C11 -59°; C12 on C13 equatorial; C19 on C18 equatorial, 0.000
2: O1-S2-N4-C5 -145°; S2-N4-C5-C6 -168°; O1-S2-C10-C11 73°; C12 on C13 equatorial; C19 on C18 equatorial, 0.052
3: O1-S2-N4-C5 -10°; S2-N4-C5-C6 -93°; O1-S2-C10-C11 -63°; C12 on C13 equatorial; C19 on C18 equatorial, 0.052
4: O1-S2-N4-C5 136°; S2-N4-C5-C6 -73°; O1-S2-C10-C11 -63°; C12 on C13 equatorial; C19 on C18 equatorial, 0.076
5: O1-S2-N4-C5 2°; S2-N4-C5-C6 -70°; O1-S2-C10-C11 71°; C12 on C13 equatorial; C19 on C18 equatorial, 0.122

O=S(=O)(N[C@@H]1CCCN1)c1cccc2[nH]ncc12:

1: O1-S2-N4-C5 179°; S2-N4-C5-C6 -168°; O1-S2-C10-C11 146°; hydrogen bond N9-H···O3 2.26 Å, 0.000
2: O1-S2-N4-C5 49°; S2-N4-C5-C6 -149°; O1-S2-C10-C11 154°, 0.016
3: O1-S2-N4-C5 -155°; S2-N4-C5-C6 -88°; O1-S2-C10-C11 129°, 0.050
4: O1-S2-N4-C5 -51°; S2-N4-C5-C6 -87°; O1-S2-C10-C11 10°, 0.055
5: O1-S2-N4-C5 175°; S2-N4-C5-C6 -104°; O1-S2-C10-C11 146°, 0.064

O=S(=O)(N[C@@H]1CCCN1)c1cncnc1:

1: O1-S2-N4-C5 47°; S2-N4-C5-C6 -91°; O1-S2-C10-C11 -19°, 0.000
2: O1-S2-N4-C5 25°; S2-N4-C5-C6 179°; O1-S2-C10-C11 -16°, 0.018
3: O1-S2-N4-C5 -160°; S2-N4-C5-C6 62°; O1-S2-C10-C11 150°, 0.064
4: O1-S2-N4-C5 -151°; S2-N4-C5-C6 -78°; O1-S2-C10-C11 134°, 0.079